Isomers (computed, gas phase, 298.15 K):

**C7H12N2O2S (±0.5 kcal/mol)**

| isomer | enthalpy above the lowest of these (kcal/mol) |
| --- | --- |
| CC(=O)CNC(=S)NCC(C)=O | 0.0 |
| CNc1c(S(C)(=O)=O)ccn1C | 23.8 |
| CN(C)[C@@](C)(S)Oc1cnco1 | 37.6 |
| CS(=O)(=O)[C@@](N)(C#N)CC1CC1 | 41.6 |
| N[C@@]1([N+](=O)[O-])C[C@@H]2CCSC[C@@H]21 | 74.8 |

**C8H12O2 (±0.2 kcal/mol)**

| isomer | enthalpy above the lowest of these (kcal/mol) |
| --- | --- |
| CC/C=C/C=C/CC(=O)O | 0.0 |
| CC/C=C/C=C\CC(=O)O | 1.1 |
| CC/C=C\C=C\CC(=O)O | 1.3 |
| CC/C=C\C=C/CC(=O)O | 2.4 |

**C5H10OS (±0.17 kcal/mol)**

| isomer | enthalpy above the lowest of these (kcal/mol) |
| --- | --- |
| CCC/C(O)=C/S | 0.0 |
| CCC/C(O)=C\S | 4.3 |

**C8H15NO2 (±0.2 kcal/mol)**

| isomer | enthalpy above the lowest of these (kcal/mol) |
| --- | --- |
| CC(=O)C/C=C\OCN(C)C | 0.0 |
| CC(=O)C/C=C/OCN(C)C | 0.4 |

**C11H9NO2S (±0.2 kcal/mol)**

| isomer | enthalpy above the lowest of these (kcal/mol) |
| --- | --- |
| N#Cc1ccc(C(=O)/C=C/[C@@H](O)S)cc1 | 0.0 |
| N#Cc1ccc(C(=O)/C=C\[C@@H](O)S)cc1 | 1.4 |

**C6H5NS (±0.4 kcal/mol)**

| isomer | enthalpy above the lowest of these (kcal/mol) |
| --- | --- |
| Cc1ccc(C#N)s1 | 0.0 |
| N#CCc1cccs1 | 3.9 |
| S=Cc1ccncc1 | 9.2 |
| [C-]#[N+]Cc1cccs1 | 26.9 |
| C#Cc1ccc(S)[nH]1 | 35.1 |
| C#Cc1ccc(N)s1 | 36.5 |